**Isomers, calculated (gas phase, 298.15 K, ±0.9 kJ/mol)**

C7H15NSi:

| isomer | enthalpy above the lowest of these (kJ/mol) |
| --- | --- |
| C/C=C/C=N\[Si](C)(C)C | 0 |
| C/C=C\C=N\[Si](C)(C)C | 2 |
| C/C=C\C=N/[Si](C)(C)C | 10 |

C10H11FO2:

| isomer | enthalpy above the lowest of these (kJ/mol) |
| --- | --- |
| OC[C@H](O)/C=C/c1ccc(F)cc1 | 0 |
| OC[C@H](O)/C=C\c1ccc(F)cc1 | 8 |